Calculated conformers (isolated molecules, atoms numbered as in the SMILES, hydrogens last, machine-learned potential, ±0.1 kcal/mol):

**FC(F)(F)c1ccc(CO/C=C/C2CCC2)cc1**

conformer: shape | energy above the lowest (kcal/mol)
1: F1-C2-C5-C6 25°; C7-C8-C9-O10 153°; C8-C9-O10-C11 -73°; C9-O10-C11-C12 3°; C11-C12-C13-C14 -125° | 0.00
2: F1-C2-C5-C6 140°; C7-C8-C9-O10 -29°; C8-C9-O10-C11 -73°; C9-O10-C11-C12 2°; C11-C12-C13-C14 129° | 0.02
3: F1-C2-C5-C6 23°; C7-C8-C9-O10 -21°; C8-C9-O10-C11 -74°; C9-O10-C11-C12 4°; C11-C12-C13-C14 -126° | 0.02
4: F1-C2-C5-C6 24°; C7-C8-C9-O10 -153°; C8-C9-O10-C11 73°; C9-O10-C11-C12 -1°; C11-C12-C13-C14 11° | 0.79
5: F1-C2-C5-C6 -163°; C7-C8-C9-O10 -32°; C8-C9-O10-C11 -68°; C9-O10-C11-C12 179°; C11-C12-C13-C14 -127° | 1.65

**FC(F)(F)c1ccc(CO/C=C\C2CCC2)cc1**

1: F1-C2-C5-C6 -91°; C7-C8-C9-O10 159°; C8-C9-O10-C11 -71°; C9-O10-C11-C12 157°; C11-C12-C13-C14 128° | 0.00
2: F1-C2-C5-C6 -133°; C7-C8-C9-O10 24°; C8-C9-O10-C11 73°; C9-O10-C11-C12 -147°; C11-C12-C13-C14 -136° | 0.08
3: F1-C2-C5-C6 -134°; C7-C8-C9-O10 164°; C8-C9-O10-C11 -74°; C9-O10-C11-C12 166°; C11-C12-C13-C14 -137° | 0.13
4: F1-C2-C5-C6 -76°; C7-C8-C9-O10 65°; C8-C9-O10-C11 76°; C9-O10-C11-C12 -156°; C11-C12-C13-C14 -50° | 1.78

**N#CC1=CCC[C@H]1c1ccco1**

1: C6-C7-C8-C9 103° | 0.00
2: C6-C7-C8-C9 -132° | 0.01
3: C6-C7-C8-C9 -122° | 0.13

**NC[C@]1(OCc2ccc(O)cc2)CCSc2cc(S)ccc21**

1: H23-N1-C2-C3 179°; N1-C2-C3-O4 66°; C2-C3-O4-C5 -176°; C3-O4-C5-C6 -160°; O4-C5-C6-C7 -78° | 0.00
2: H23-N1-C2-C3 -64°; N1-C2-C3-O4 66°; C2-C3-O4-C5 -175°; C3-O4-C5-C6 -162°; O4-C5-C6-C7 -83° | 0.11
3: H23-N1-C2-C3 -63°; N1-C2-C3-O4 67°; C2-C3-O4-C5 -178°; C3-O4-C5-C6 -153°; O4-C5-C6-C7 -34° | 0.60
4: H23-N1-C2-C3 51°; N1-C2-C3-O4 -53°; C2-C3-O4-C5 -167°; C3-O4-C5-C6 -74°; O4-C5-C6-C7 -82° | 1.69
5: H23-N1-C2-C3 -176°; N1-C2-C3-O4 -171°; C2-C3-O4-C5 180°; C3-O4-C5-C6 -158°; O4-C5-C6-C7 -92° | 1.70

**COCC[C@H](O)CN**

1: C1-O2-C3-C4 -180°; O2-C3-C4-C5 59°; C3-C4-C5-O6 -71°; C4-C5-O6-H17 44°; C4-C5-C7-N8 177°; hydrogen bond O6-H···O2 1.96 Å | 0.00
2: C1-O2-C3-C4 -180°; O2-C3-C4-C5 61°; C3-C4-C5-O6 -71°; C4-C5-O6-H17 44°; C4-C5-C7-N8 -178°; hydrogen bond O6-H···O2 1.96 Å | 0.08
3: C1-O2-C3-C4 80°; O2-C3-C4-C5 74°; C3-C4-C5-O6 63°; C4-C5-O6-H17 -101°; C4-C5-C7-N8 83°; hydrogen bond O6-H···N8 2.02 Å; hydrogen bond N8-H···O2 2.06 Å | 1.14
4: C1-O2-C3-C4 -179°; O2-C3-C4-C5 61°; C3-C4-C5-O6 -70°; C4-C5-O6-H17 42°; C4-C5-C7-N8 -68°; hydrogen bond O6-H···O2 1.95 Å | 1.44
5: C1-O2-C3-C4 178°; O2-C3-C4-C5 54°; C3-C4-C5-O6 179°; C4-C5-O6-H17 -82°; C4-C5-C7-N8 65°; hydrogen bond O6-H···N8 2.24 Å | 1.78

**CC(C)COC(=S)C[SiH3]**

1: C1-C2-C4-O5 174°; C2-C4-O5-C6 175°; C4-O5-C6-S7 1°; O5-C6-C8-Si9 84° | 0.00
2: C1-C2-C4-O5 175°; C2-C4-O5-C6 -86°; C4-O5-C6-S7 -2°; O5-C6-C8-Si9 -89° | 0.14
3: C1-C2-C4-O5 -62°; C2-C4-O5-C6 -177°; C4-O5-C6-S7 -1°; O5-C6-C8-Si9 -89° | 0.28
4: C1-C2-C4-O5 -61°; C2-C4-O5-C6 -176°; C4-O5-C6-S7 -1°; O5-C6-C8-Si9 -82° | 0.32
5: C1-C2-C4-O5 176°; C2-C4-O5-C6 -87°; C4-O5-C6-S7 -1°; O5-C6-C8-Si9 91° | 0.48